Proton affinities, calculated (gas phase, 298.15 K, ±2 kJ/mol)

NC(=O)c1ccc(O)o1:

ion formed: atom; proton affinity (kJ/mol)
- NC(=[OH+])c1ccc(O)o1: O; 900.3
- NC(=O)c1ccc([OH2+])o1: O; 676.4

NCc1ccc(CN)o1:

- NCc1ccc(C[NH3+])o1: N; 925.0

NCc1ccc(CO)o1:

- [NH3+]Cc1ccc(CO)o1: N; 920.3

NCc1ccc(Cl)o1:

- [NH3+]Cc1ccc(Cl)o1: N; 902.8

NCc1ccc(S)o1:

- [NH3+]Cc1ccc(S)o1: N; 908.5
- NCc1ccc([SH2+])o1: S; 780.8

Nc1ccc(Br)o1:

- [NH3+]c1ccc(Br)o1: N; 837.2